Computed deprotonation enthalpies (isolated molecules, 298.15 K, ±2 kJ/mol)

CCC(=O)CCC(=O)F:

| ion formed | atom | deprotonation enthalpy (kJ/mol) |
| --- | --- | --- |
| CCC(=O)C[CH-]C(=O)F | C | 1470 |
| CCC(=O)[CH-]CC(=O)F | C | 1493 |
| C[CH-]C(=O)CCC(=O)F | C | 1501 |

CC(=O)C1CCC(Cl)CC1:

| ion formed | atom | deprotonation enthalpy (kJ/mol) |
| --- | --- | --- |
| CC(=O)[C-]1CCC(Cl)CC1 | C | 1513 |
| [CH2-]C(=O)C1CCC(Cl)CC1 | C | 1513 |

C=CCC(=O)c1cccc(S(C)(=O)=O)c1:

| ion formed | atom | deprotonation enthalpy (kJ/mol) |
| --- | --- | --- |
| C=C[CH-]C(=O)c1cccc(S(C)(=O)=O)c1 | C | 1419 |
| C=CCC(=O)c1cccc(S([CH2-])(=O)=O)c1 | C | 1496 |

CC(O)=CC(F)F:

| ion formed | atom | deprotonation enthalpy (kJ/mol) |
| --- | --- | --- |
| CC([O-])=CC(F)F | O | 1427 |